Enthalpies of isomers, calculated (isolated molecules, 298.15 K)

C5H9NOS (±0.8 kJ/mol)

isomer	relative enthalpy (kJ/mol)
C1C[C@H]2COS[C@H]2N1	0.0
C1C[C@H]2COS[C@@H]2N1	65.0

C12H15NO2S (±1.1 kJ/mol)

isomer	relative enthalpy (kJ/mol)
O=S(=O)(/C=C/C1CCC1)Nc1ccccc1	0.0
O=S(=O)(/C=C\C1CCC1)Nc1ccccc1	6.1

C8H15NO3 (±0.9 kJ/mol)

isomer	relative enthalpy (kJ/mol)
CC(C)(C)[C@H]1CO[C@H](ON=O)C1	0.0
CC(C)(C)[C@H]1CO[C@@H](ON=O)C1	1.1

C5H7N3O (±1.7 kJ/mol)

isomer	relative enthalpy (kJ/mol)
COc1ncc(N)cn1	0.0
COc1cnc(N)cn1	0.8

C14H11ClFN3O3 (±1.3 kJ/mol)

isomer	relative enthalpy (kJ/mol)
Cc1ccc(Cl)c(C(=O)O/C(CO)=N\c2nnccc2F)c1	0.0
Cc1ccc(Cl)c(C(=O)O/C(CO)=N/c2nnccc2F)c1	10.6

C10H10F3NO2S (±1.1 kJ/mol)

isomer	relative enthalpy (kJ/mol)
CS(=O)(=O)[C@H]1N[C@@H]1c1ccc(C(F)(F)F)cc1	0.0
CS(=O)(=O)[C@H]1N[C@H]1c1ccc(C(F)(F)F)cc1	16.4

C11H14N2O4 (±3 kJ/mol)

isomer	relative enthalpy (kJ/mol)
CC(=O)c1ccnn1C(=O)O[C@H]1CCCCO1	0.0
NC/C(=N/O)[C@@H]1C[C@H](C(=O)Oc2ccoc2)C1	236.1

C12H10N6O6 (±1.4 kJ/mol)

isomer	relative enthalpy (kJ/mol)
N#C[C@]1(C(=O)NC(=O)Oc2ccncn2)CCN(C=O)[C@H]1[N+](=O)[O-]	0.0
N#C[C@]1(C(=O)NC(=O)Oc2ccncn2)CCN(C=O)[C@@H]1[N+](=O)[O-]	6.9